Conformers (calculated, gas phase, atoms numbered as in the SMILES, hydrogens last, machine-learned potential, ±0.1 kcal/mol)

**FCC1=NNCC1**

| conformer | shape | relative energy (kcal/mol) |
| --- | --- | --- |
| 1 | F1-C2-C3-N4 -129° | 0.00 |
| 2 | F1-C2-C3-N4 -121° | 0.47 |

**NCC1=NNCC1**

| conformer | shape | relative energy (kcal/mol) |
| --- | --- | --- |
| 1 | H8-N1-C2-C3 -55°; N1-C2-C3-N4 2° | 0.00 |
| 2 | H8-N1-C2-C3 70°; N1-C2-C3-N4 -123° | 0.10 |
| 3 | H8-N1-C2-C3 173°; N1-C2-C3-N4 117° | 0.31 |
| 4 | H8-N1-C2-C3 171°; N1-C2-C3-N4 -132° | 1.86 |

**OCC1=NNCC1**

| conformer | shape | relative energy (kcal/mol) |
| --- | --- | --- |
| 1 | H8-O1-C2-C3 6°; O1-C2-C3-N4 -3°; hydrogen bond O1-H···N4 2.10 Å | 0.00 |
| 2 | H8-O1-C2-C3 -65°; O1-C2-C3-N4 121° | 0.93 |

**BrC1CCN(Cc2ccccc2)CC1**

| conformer | shape | relative energy (kcal/mol) |
| --- | --- | --- |
| 1 | C4-N5-C6-C7 171°; N5-C6-C7-C8 126°; Br1 on C2 equatorial; C6 on N5 equatorial | 0.00 |
| 2 | C4-N5-C6-C7 170°; N5-C6-C7-C8 -55°; Br1 on C2 equatorial; C6 on N5 axial | 2.57 |
| 3 | C4-N5-C6-C7 -69°; N5-C6-C7-C8 -90°; Br1 on C2 equatorial; C6 on N5 axial | 5.26 |
| 4 | C4-N5-C6-C7 168°; N5-C6-C7-C8 135° | 6.32 |

**BrC1CCN(c2ccccc2)CC1**

| conformer | shape | relative energy (kcal/mol) |
| --- | --- | --- |
| 1 | C4-N5-C6-C7 -169° | 0.00 |
| 2 | C4-N5-C6-C7 -121° | 0.14 |
| 3 | C4-N5-C6-C7 -177° | 0.99 |
| 4 | C4-N5-C6-C7 -20° | 5.39 |
| 5 | C4-N5-C6-C7 -160° | 7.09 |

**BrC1CCNCC1**

| conformer | shape | relative energy (kcal/mol) |
| --- | --- | --- |
| 1 | Br1 on C2 axial | 0.00 |
| 2 | Br1 on C2 equatorial | 0.25 |
| 3 | Br1 on C2 axial | 0.91 |
| 4 | differs in other angles | 6.43 |